## Calculated geometry and vibrations (gas phase, Å, at the energy minimum)

### C[P@@](CB(O)O)[C@H](N)c1[nH]cc2c1[C@H](B(O)O)C2, C9H17B2N2O4P

35
C[P@@](CB(O)O)[C@H](N)c1[nH]cc2c1[C@H](B(O)O)C2
C 2.322 1.330 -0.082
P 1.553 -0.219 0.535
C 2.425 -0.354 2.151
B 2.094 -1.625 3.041
O 3.159 -2.268 3.614
O 0.848 -2.087 3.285
C -0.103 0.463 1.092
N -0.861 -0.676 1.633
C -0.816 1.131 -0.035
N -0.655 2.466 -0.370
C -1.319 2.792 -1.544
C -1.926 1.633 -1.949
C -1.632 0.628 -1.016
C -2.328 -0.468 -1.829
B -1.272 -1.575 -2.164
O -1.012 -2.464 -1.150
O -0.619 -1.560 -3.360
C -2.656 0.670 -2.878
H 1.851 1.641 -1.013
H 3.374 1.128 -0.280
H 2.260 2.140 0.648
H 2.236 0.556 2.733
H 3.494 -0.363 1.927
H 2.857 -3.006 4.148
H 0.152 -1.599 2.789
H 0.081 1.172 1.906
H -1.038 -1.332 0.876
H -1.769 -0.354 1.951
H -0.146 3.127 0.187
H -1.276 3.796 -1.929
H -3.212 -0.879 -1.338
H -0.241 -3.020 -1.272
H 0.085 -2.205 -3.447
H -2.187 0.522 -3.848
H -3.720 0.857 -3.011

Frequencies (harmonic, cm-1): 21, 22, 51, 61, 72, 88, 104, 124, 136, 187, 196, 207, 223, 235, 242, 258, 318, 350, 366, 375, 403, 419, 437, 449, 459, 488, 522, 541, 547, 613, 629, 630, 659, 688, 704, 715, 729, 735, 759, 763, 801, 827, 841, 894, 910, 939, 957, 975, 988, 1016, 1026, 1043, 1046, 1061, 1078, 1106, 1115, 1138, 1147, 1153, 1167, 1208, 1228, 1239, 1248, 1282, 1306, 1320, 1383, 1394, 1397, 1409, 1421, 1423, 1453, 1462, 1473, 1474, 1484, 1565, 1626, 1661, 3000, 3010, 3015, 3063, 3070, 3076, 3105, 3127, 3134, 3260, 3329, 3449, 3538, 3674, 3848, 3863, 3868
Zero-point energy: 734 kJ/mol
Entropy at 298.15 K (vibrations below 60 cm^-1 counted as 60): 595.1 J/(mol K)
Rotational constants (GHz): 0.625, 0.240, 0.209

### C#C[C@@H](O)CC(=O)CCCl, C7H9ClO2

19
C#C[C@@H](O)CC(=O)CCCl
C -2.085 2.995 2.126
C -1.153 2.384 1.670
C -0.055 1.617 1.079
O 0.836 1.237 2.110
C -0.606 0.395 0.348
C 0.478 -0.391 -0.350
O 1.654 -0.106 -0.235
C 0.029 -1.555 -1.200
C 1.194 -2.280 -1.834
Cl 0.598 -3.628 -2.840
H -2.894 3.542 2.541
H 0.461 2.254 0.354
H 1.594 0.848 1.660
H -1.107 -0.260 1.065
H -1.358 0.692 -0.386
H -0.557 -2.235 -0.577
H -0.656 -1.184 -1.965
H 1.768 -1.624 -2.479
H 1.857 -2.703 -1.087

Frequencies (harmonic, cm-1): 36, 48, 77, 98, 102, 154, 208, 247, 288, 352, 389, 462, 525, 540, 564, 648, 662, 679, 742, 786, 855, 903, 938, 998, 1049, 1067, 1114, 1126, 1155, 1237, 1270, 1280, 1313, 1335, 1381, 1403, 1436, 1451, 1464, 1501, 1754, 2184, 3022, 3043, 3050, 3085, 3094, 3112, 3174, 3464, 3784
Zero-point energy: 387 kJ/mol
Entropy at 298.15 K (vibrations below 60 cm^-1 counted as 60): 447.7 J/(mol K)
Rotational constants (GHz): 3.618, 0.370, 0.343